One bond to hydrogen stretched or pressed: calculated positions (Å) and forces (eV/Å, ±0.009); atoms in the order of the SMILES, hydrogens last

molecule	bond	relaxed length (Å)	length (Å)	force on H, away from its neighbour (eV/Å)	energy above the relaxed shape (eV)
C=CCCC(C=O)(OC)OC	C9–H22	1.093	1.312	-3.850	0.521
COCC(C[C@@H]1CO1)(OC)OC	C1–H13	1.094	1.312	-3.787	0.508

C=CCCC(C=O)(OC)OC

atom	x (Å)	y (Å)	z (Å)	Fx (eV/Å)	Fy (eV/Å)	Fz (eV/Å)
C1	-1.829	1.503	3.112	0.011	0.007	0.043
C2	-2.043	1.150	1.846	0.002	-0.014	-0.018
C3	-1.277	0.086	1.125	-0.003	0.013	-0.004
C4	-0.561	0.653	-0.099	0.006	0.026	0.031
C5	0.238	-0.389	-0.866	-0.060	0.051	-0.101
C6	-0.699	-1.471	-1.425	0.024	-0.028	0.021
O7	-1.557	-1.230	-2.234	-0.013	0.015	-0.007
O8	1.135	-1.123	-0.069	0.228	0.207	0.285
C9	2.115	-0.343	0.596	-1.549	1.549	2.366
O10	0.889	0.310	-1.889	-0.008	-0.003	0.032
C11	1.605	-0.507	-2.805	-0.027	-0.004	-0.028
H12	-2.404	2.285	3.586	0.006	-0.008	-0.013
H13	-1.072	1.011	3.710	-0.009	0.004	-0.015
H14	-2.810	1.663	1.275	-0.003	0.000	-0.002
H15	-1.968	-0.700	0.805	-0.010	-0.011	-0.001
H16	-0.560	-0.378	1.803	0.000	0.001	-0.004
H17	0.114	1.459	0.190	-0.020	-0.017	-0.010
H18	-1.282	1.073	-0.801	-0.003	-0.005	-0.016
H19	-0.534	-2.486	-1.025	-0.005	0.010	-0.004
H20	2.837	-1.042	1.004	-0.113	0.072	0.163
H21	2.611	0.337	-0.095	-0.119	0.148	0.123
H22	1.587	0.350	1.577	1.632	-2.006	-2.853
H23	0.925	-1.123	-3.396	0.018	0.005	0.010
H24	2.322	-1.145	-2.288	0.011	-0.011	-0.001
H25	2.132	0.171	-3.468	0.005	0.001	0.004

COCC(C[C@@H]1CO1)(OC)OC

atom	x (Å)	y (Å)	z (Å)	Fx (eV/Å)	Fy (eV/Å)	Fz (eV/Å)
C1	3.089	-0.987	0.145	-0.840	-1.894	-2.353
O2	1.878	-0.484	0.663	0.314	-0.232	-0.254
C3	1.182	0.260	-0.304	-0.070	0.071	-0.041
C4	-0.224	0.539	0.210	0.015	-0.033	0.008
C5	-1.025	-0.748	0.382	-0.007	0.007	0.010
C6	-1.287	-1.462	-0.910	0.022	0.003	0.023
C7	-1.438	-2.915	-0.949	0.011	0.006	0.009
O8	-0.230	-2.300	-1.403	-0.017	-0.006	-0.004
O9	-0.243	1.136	1.478	-0.013	0.002	0.021
C10	0.596	2.268	1.627	0.022	0.013	0.010
O11	-0.761	1.398	-0.775	0.007	-0.002	-0.016
C12	-2.088	1.830	-0.536	0.005	0.000	0.017
H13	2.864	-1.793	-0.865	0.683	2.336	2.901
H14	3.744	-0.176	-0.188	-0.075	-0.112	-0.186
H15	3.579	-1.536	0.943	-0.055	-0.141	-0.117
H16	1.688	1.208	-0.515	0.006	-0.001	0.000
H17	1.102	-0.296	-1.242	0.024	-0.017	0.025
H18	-1.969	-0.504	0.872	0.009	-0.005	-0.010
H19	-0.460	-1.397	1.051	-0.012	0.005	-0.005
H20	-1.767	-0.885	-1.691	-0.006	0.008	-0.014
H21	-2.036	-3.372	-1.726	-0.003	-0.007	-0.007
H22	-1.343	-3.474	-0.027	0.002	-0.002	-0.002
H23	0.442	2.986	0.819	0.002	-0.004	0.001
H24	0.322	2.728	2.572	-0.001	-0.005	-0.009
H25	1.646	1.974	1.664	-0.015	0.007	-0.001
H26	-2.201	2.214	0.479	-0.005	0.001	-0.006
H27	-2.811	1.027	-0.694	0.001	0.006	-0.004
H28	-2.283	2.625	-1.249	-0.004	-0.001	-0.001